Distorted molecules, calculated positions (pm) and forces (nN, ±0.014). Atoms in the order of the SMILES, hydrogens last

C#CCC[C@@H](C)P(=O)(O)O

Energy above the relaxed shape: 231 zJ

atom  x (pm)  y (pm)  z (pm)  Fx (nN)  Fy (nN)  Fz (nN)
C1    229.2   -128.1  -230.3  0.720    -5.274   -7.572
C2    227.7   -63.2   -135.9  -1.721   6.189    9.379
C3    204.1   16.9    -18.0   1.010    6.517    -1.255
C4    99.9    -26.3   76.1    -1.900   -7.163   2.366
C5    -41.8   -37.3   17.0    -0.269   -1.208   -4.088
C6    -143.2  -130.7  85.4    10.180   -3.811   3.593
P7    -114.0  121.4   0.6     -4.619   2.892    1.368
O8    -38.3   231.1   -59.1   0.501    -0.094   -0.458
O9    -163.4  155.6   153.4   0.881    2.148    -0.796
O10   -261.7  100.0   -73.3   2.873    -0.946   2.287
H11   248.7   -185.7  -312.7  0.152    -1.487   -2.186
H12   178.2   127.6   -48.1   0.817    -3.164   0.201
H13   297.3   29.1    34.7    0.685    -0.172   0.521
H14   127.7   -139.5  100.0   -1.005   3.262    -0.130
H15   93.8    22.9    174.0   0.710    0.394    -0.730
H16   -29.4   -70.2   -95.2   -0.367   0.746    3.056
H17   -96.5   -238.7  85.2    -1.592   2.988    -0.484
H18   -234.4  -132.6  49.0    -6.735   0.135    -3.241
H19   -145.5  -108.8  190.9   -0.365   0.545    0.634
H20   -163.1  254.6   173.2   0.102    -3.364   -1.137
H21   -261.7  154.1   -150.7  -0.058   0.868    -1.324

CS(=O)(=O)/C=N\C(=O)CCC#N

Energy above the relaxed shape: 1280 zJ

atom  x (pm)  y (pm)  z (pm)  Fx (nN)  Fy (nN)  Fz (nN)
C1    -17.9   245.5   127.8   0.907    2.230    11.235
S2    24.5    106.5   201.6   -0.684   -15.678  -7.000
O3    71.0    98.3    337.5   -1.370   1.832    -1.204
O4    -73.9   -14.2   132.4   4.813    7.781    5.151
C5    166.1   76.5    91.3    8.575    -1.166   -0.274
N6    177.4   28.1    -29.9   -2.404   1.751    4.724
C7    58.2    -5.7    -99.0   -1.971   9.222    -3.594
O8    -4.7    91.7    -160.5  3.930    -7.251   4.163
C9    33.1    -149.2  -110.8  -7.349   17.507   -26.574
C10   -101.6  -163.5  -160.2  -8.997   -0.411   0.239
C11   -128.7  -309.7  -178.3  5.480    18.284   2.726
N12   -176.9  -404.5  -197.4  -7.131   -16.649  -3.065
H13   -106.6  260.8   184.0   -2.421   1.221    3.134
H14   33.5    326.5   158.7   3.637    4.148    0.171
H15   -76.3   242.7   55.9    -5.681   -1.502   -13.493
H16   280.8   99.9    147.1   -5.606   -0.776   -2.312
H17   89.5    -179.8  -194.4  2.479    -0.742   -1.226
H18   56.8    -188.1  -41.9   8.075    -15.537  26.425
H19   -180.6  -117.4  -88.5   2.147    -2.220   -0.436
H20   -149.1  -102.2  -247.7  3.570    -2.046   1.208

CC(=O)/C=C(\O)F

Energy above the relaxed shape: 29 zJ

atom  x (pm)  y (pm)  z (pm)  Fx (nN)  Fy (nN)  Fz (nN)
C1    -110.2  150.9   -29.9   2.352    -0.544   -2.926
C2    -27.4   23.0    -41.6   -1.739   0.779    1.211
O3    -26.6   -39.5   -150.2  0.384    0.827    1.149
C4    37.7    -22.8   80.6    0.732    -1.731   -3.797
C5    110.4   -137.8  60.6    0.168    0.011    2.129
O6    118.3   -206.1  -48.5   1.172    -0.561   1.800
F7    178.5   -190.8  163.5   -0.682   0.364    -1.614
H8    -210.3  132.7   -59.7   -1.577   -0.662   -0.169
H9    -71.8   219.8   -107.6  -0.086   -0.221   0.895
H10   -106.4  194.6   66.1    0.177    0.721    1.538
H11   37.5    30.2    172.0   -0.054   0.453    0.845
H12   63.4    -153.2  -113.3  -0.847   0.563    -1.061